## Calculated isomers (isolated molecules, 298.15 K, from a machine-learned potential, ±0.4 kcal/mol)

### C8H13NO

{"isomer": "C#CCC[C@](N)(O)C1CC1", "delta_h_relative_to_the_lowest_isomer_listed_kcal_per_mol": 5.3}
{"isomer": "CC#CC[C@](N)(O)C1CC1", "delta_h_relative_to_the_lowest_isomer_listed_kcal_per_mol": 0.0}

### C11H16BF3N2O4

{"isomer": "CNc1c(C)oc(C(F)(F)F)c1[C@](C)(/C=N\\O)CB(O)O", "delta_h_relative_to_the_lowest_isomer_listed_kcal_per_mol": 2.2}
{"isomer": "CNc1c(C)oc(C(F)(F)F)c1[C@](C)(/C=N/O)CB(O)O", "delta_h_relative_to_the_lowest_isomer_listed_kcal_per_mol": 0.0}

### C12H16O

{"isomer": "c1ccc(OCCCC2CC2)cc1", "delta_h_relative_to_the_lowest_isomer_listed_kcal_per_mol": 33.8}
{"isomer": "C=CCCCCOc1ccccc1", "delta_h_relative_to_the_lowest_isomer_listed_kcal_per_mol": 28.4}
{"isomer": "O=CCCCCCc1ccccc1", "delta_h_relative_to_the_lowest_isomer_listed_kcal_per_mol": 10.2}
{"isomer": "CC(=O)CCCc1ccc(C)cc1", "delta_h_relative_to_the_lowest_isomer_listed_kcal_per_mol": 0.0}

### C13H17BBrN7O2

{"isomer": "OB(O)[C@]1(Cc2nnc(/C=N\\c3cc(Br)ncn3)[nH]2)CCCCN1", "delta_h_relative_to_the_lowest_isomer_listed_kcal_per_mol": 1.1}
{"isomer": "OB(O)[C@]1(Cc2nnc(/C=N/c3cc(Br)ncn3)[nH]2)CCCCN1", "delta_h_relative_to_the_lowest_isomer_listed_kcal_per_mol": 0.0}